## Conformers of NCc1cnc(C(=O)O)cn1, computed (gas phase, atoms numbered as in the SMILES, hydrogens last, from a machine-learned potential, ±0.1 kcal/mol)

conformer	shape	ΔE (kcal/mol)
1	H12-N1-C2-C3 -164°; N1-C2-C3-C4 18°; N5-C6-C7-O8 180°; C6-C7-O9-H17 0°; hydrogen bond O9-H···N5 2.01 Å	0.00
2	H12-N1-C2-C3 55°; N1-C2-C3-C4 127°; N5-C6-C7-O8 -180°; C6-C7-O9-H17 0°; hydrogen bond O9-H···N5 2.02 Å	0.22
3	H12-N1-C2-C3 59°; N1-C2-C3-C4 180°; N5-C6-C7-O8 -180°; C6-C7-O9-H17 0°; hydrogen bond O9-H···N5 2.03 Å	0.77
4	H12-N1-C2-C3 -54°; N1-C2-C3-C4 -128°; N5-C6-C7-O8 -179°; C6-C7-O9-H17 180°	2.68
5	H12-N1-C2-C3 74°; N1-C2-C3-C4 -62°; N5-C6-C7-O8 -180°; C6-C7-O9-H17 0°; hydrogen bond O9-H···N5 2.02 Å	2.87